Distorted molecules: computed positions (Å), relaxed positions (Å), forces (kcal/mol/Å, ±0.2) and work on the way back, half of force times distance (kcal/mol); atoms in the order of the SMILES, hydrogens last

N#C/C=C/[C@@H]1C[C@H]1Br

14
positions, relaxed positions, forces, work
N 3.733 -1.291 -1.148 3.828 -1.256 -1.062 -80.4 35.4 59.4 -0.6
C 2.761 -0.944 -0.516 2.808 -0.979 -0.588 132.7 -60.6 -84.1 7.2
C 1.545 -0.699 0.057 1.550 -0.656 0.009 -2.7 192.4 -122.7 7.1
C 0.904 0.484 -0.414 0.875 0.448 -0.333 -48.9 -109.3 113.5 7.3
C -0.523 0.818 0.184 -0.446 0.825 0.206 209.6 66.2 -103.0 7.2
C -1.273 0.029 0.933 -1.300 -0.134 0.995 -44.4 -219.7 139.6 22.8
C -1.633 0.229 -0.421 -1.672 0.203 -0.409 -75.4 -62.3 -103.4 1.7
Br -3.131 1.370 -0.655 -3.199 1.290 -0.747 -11.2 1.3 -12.3 0.9
H 1.159 -1.317 0.662 1.181 -1.344 0.754 -66.6 -98.2 106.5 5.5
H 1.318 1.072 -1.134 1.303 1.115 -1.071 24.7 37.0 -40.3 -0.7
H -0.594 1.815 0.326 -0.556 1.870 0.460 -4.8 71.9 11.9 2.7
H -0.989 -1.157 1.217 -0.939 -1.135 1.181 -7.0 75.7 -20.4 1.0
H -1.912 0.325 1.697 -1.900 0.293 1.784 -18.1 23.1 25.1 0.6
H -1.529 -0.664 -1.160 -1.531 -0.539 -1.178 -7.3 47.1 30.4 2.7

Sum of the work: 65.3 kcal/mol. Energy above the relaxed shape: 62.9 kcal/mol

COCCCc1ccc(Cl)cc1

25
positions, relaxed positions, forces, work
C 2.359 -0.047 2.304 2.359 -0.047 2.304 -0.4 0.2 0.1 0.0
O 1.322 0.812 1.892 1.322 0.812 1.892 0.5 -0.9 -0.3 0.0
C 1.468 1.173 0.534 1.468 1.173 0.534 0.1 6.0 4.0 0.0
C 0.303 2.051 0.134 0.303 2.051 0.134 2.2 63.1 40.5 0.0
C -1.056 1.376 0.348 -1.056 1.376 0.348 0.0 4.4 2.8 0.0
C -1.181 0.083 -0.408 -1.181 0.083 -0.408 1.3 -0.7 -0.6 0.0
C -0.939 -1.139 0.220 -0.939 -1.139 0.220 -0.2 0.2 0.5 0.0
C -1.007 -2.337 -0.483 -1.007 -2.337 -0.483 0.0 -0.3 0.4 0.0
C -1.318 -2.310 -1.835 -1.318 -2.310 -1.835 -0.4 0.3 -1.0 0.0
Cl -1.408 -3.796 -2.723 -1.408 -3.796 -2.723 0.1 0.1 0.2 0.0
C -1.564 -1.109 -2.488 -1.564 -1.109 -2.488 0.3 0.1 0.7 0.0
C -1.492 0.077 -1.767 -1.492 0.077 -1.767 -0.2 0.0 -0.8 0.0
H 3.336 0.434 2.197 3.336 0.434 2.197 0.2 0.0 0.0 0.0
H 2.360 -0.972 1.718 2.360 -0.972 1.718 0.1 -0.3 -0.2 0.0
H 2.191 -0.286 3.350 2.191 -0.286 3.350 -0.1 0.1 0.1 0.0
H 2.415 1.707 0.390 2.415 1.707 0.390 -0.3 -0.1 -0.2 0.0
H 1.498 0.269 -0.086 1.498 0.269 -0.086 -1.0 -0.3 -1.0 0.0
H 0.423 2.314 -0.920 0.423 2.314 -0.920 0.1 3.9 2.2 0.0
H 0.346 3.162 0.824 0.339 2.977 0.709 -2.5 -75.7 -47.5 9.7
H -1.193 1.190 1.412 -1.193 1.190 1.412 0.0 0.0 -0.1 0.0
H -1.843 2.063 0.031 -1.843 2.063 0.031 0.1 -0.2 0.1 0.0
H -0.692 -1.150 1.274 -0.692 -1.150 1.274 0.1 0.0 -0.2 0.0
H -0.825 -3.282 0.007 -0.825 -3.282 0.007 0.1 0.1 0.0 0.0
H -1.810 -1.108 -3.540 -1.810 -1.108 -3.540 -0.1 0.0 0.0 0.0
H -1.686 1.014 -2.274 -1.686 1.014 -2.274 -0.1 0.1 0.0 0.0

Sum of the work: 9.7 kcal/mol. Energy above the relaxed shape: 12.0 kcal/mol